**Computed conformers (isolated molecules, atoms numbered as in the SMILES, hydrogens last, ±0.1 kcal/mol)**

CC(C)(C)[C@H]1CC[C@@H](O)N1

conformer: shape | relative energy (kcal/mol)
1: C1-C2-C5-C6 -62°; C7-C8-O9-H26 146° | 0.00
2: C1-C2-C5-C6 59°; C7-C8-O9-H26 57° | 2.29
3: C1-C2-C5-C6 -61°; C7-C8-O9-H26 -80° | 2.50
4: C1-C2-C5-C6 62°; C7-C8-O9-H26 -85° | 4.79

N#C[C@](N)(CO)CC1CCC1

1: C2-C3-N4-H12 74°; C2-C3-C5-O6 -179°; C3-C5-O6-H16 -49°; C2-C3-C7-C8 60°; C3-C7-C8-C9 81° | 0.00
2: C2-C3-N4-H12 54°; C2-C3-C5-O6 63°; C3-C5-O6-H16 -74°; C2-C3-C7-C8 54°; C3-C7-C8-C9 81° | 0.57
3: C2-C3-N4-H12 -48°; C2-C3-C5-O6 68°; C3-C5-O6-H16 82°; C2-C3-C7-C8 -60°; C3-C7-C8-C9 74° | 2.18
4: C2-C3-N4-H12 74°; C2-C3-C5-O6 72°; C3-C5-O6-H16 74°; C2-C3-C7-C8 63°; C3-C7-C8-C9 -178° | 2.26
5: C2-C3-N4-H12 -171°; C2-C3-C5-O6 179°; C3-C5-O6-H16 86°; C2-C3-C7-C8 65°; C3-C7-C8-C9 85° | 2.88

CC(=O)Nc1ccncc1C(N)=O

1: C1-C2-N4-C5 180°; C2-N4-C5-C6 4°; C9-C10-C11-N12 -19°; C10-C11-N12-H21 -175°; hydrogen bond N4-H···O13 1.82 Å | 0.00
2: C1-C2-N4-C5 -5°; C2-N4-C5-C6 -29°; C9-C10-C11-N12 26°; C10-C11-N12-H21 18°; hydrogen bond N4-H···O13 1.90 Å | 6.00
3: C1-C2-N4-C5 -180°; C2-N4-C5-C6 -3°; C9-C10-C11-N12 143°; C10-C11-N12-H21 -169° | 6.36